## Bonds broken and formed, computed (isolated molecules, 298.15 K, bond dissociation enthalpies in kcal/mol, from a machine-learned potential, ±0.5 kcal/mol)

NC(=O)CC(=O)C(O)C=O + chlorine (ClCl) -> hydrogen chloride (Cl) + NC(=O)C(Cl)C(=O)C(O)C=O: ΔH -22.4 kcal/mol
  broken: H-C in NC(=O)CC(=O)C(O)C=O 91.7, Cl-Cl in chlorine (ClCl) 57.8
  formed: H-Cl in hydrogen chloride (Cl) 103.0, C-Cl in NC(=O)C(Cl)C(=O)C(O)C=O 68.9

CCC1CCN([N+](=O)[O-])C1 + hydrogen ([H][H]) -> CC1CCN([N+](=O)[O-])C1 + methane (C): ΔH -12.6 kcal/mol
  broken: C-C in CCC1CCN([N+](=O)[O-])C1 89.9, H-H in hydrogen ([H][H]) 104.1
  formed: C-H in CC1CCN([N+](=O)[O-])C1 101.9, C-H in methane (C) 104.7